Reaction enthalpies from bond strengths (computed, gas phase, 298.15 K, bond dissociation enthalpies in kJ/mol, machine-learned potential, ±2 kJ/mol)

O=[N+]([O-])N1CCC(S)C1 + ClCl → Cl + O=[N+]([O-])N1CCC(S)C1Cl: ΔH -128.3 kJ/mol
  broken: H-C in O=[N+]([O-])N1CCC(S)C1 381.3, Cl-Cl in ClCl 242.0
  formed: H-Cl in Cl 431.1, C-Cl in O=[N+]([O-])N1CCC(S)C1Cl 320.5

OC1CCN(O)C1 + CCl → CO + OC1CCN(Cl)C1: ΔH -13.2 kJ/mol
  broken: O-N in OC1CCN(O)C1 255.2, C-Cl in CCl 349.7
  formed: O-C in CO 384.1, N-Cl in OC1CCN(Cl)C1 234.0

OCC1CCN(Br)C1 + ClCl → OCC1(Cl)CCN(Br)C1 + Cl: ΔH -131.7 kJ/mol
  broken: C-H in OCC1CCN(Br)C1 412.4, Cl-Cl in ClCl 242.0
  formed: C-Cl in OCC1(Cl)CCN(Br)C1 355.0, H-Cl in Cl 431.1